## Reaction enthalpies from bond strengths, calculated (gas phase, 298.15 K, bond dissociation enthalpies in kJ/mol, ±3 kJ/mol)

NC(C(=O)NC[N+](=O)[O-])[N+](=O)[O-] + F → NC(C(=O)NCF)[N+](=O)[O-] + O=[NH+][O-]
Broken: C-N in NC(C(=O)NC[N+](=O)[O-])[N+](=O)[O-] 222.1, F-H in F 570.3
Formed: C-F in NC(C(=O)NCF)[N+](=O)[O-] 452.2, N-H in O=[NH+][O-] 294.5
ΔH = 792.4 - 746.7 = 45.7 kJ/mol

NC(C(=O)NCc1ccccc1)C(F)(F)F + CCl → CNC(=O)C(N)C(F)(F)F + ClCc1ccccc1
Broken: N-C in NC(C(=O)NCc1ccccc1)C(F)(F)F 361.5, C-Cl in CCl 349.7
Formed: N-C in CNC(=O)C(N)C(F)(F)F 407.2, C-Cl in ClCc1ccccc1 299.6
ΔH = 711.2 - 706.8 = 4.4 kJ/mol

NC(C(=O)NCc1ccccc1)C(F)F + ClCl → Cl + NC(C(=O)NCc1cccc(Cl)c1)C(F)F
Broken: H-C in NC(C(=O)NCc1ccccc1)C(F)F 471.2, Cl-Cl in ClCl 242.0
Formed: H-Cl in Cl 431.1, C-Cl in NC(C(=O)NCc1cccc(Cl)c1)C(F)F 404.8
ΔH = 713.2 - 835.9 = -122.7 kJ/mol

NC(C(=O)NCc1ccccc1)C1CC1 + F → NC(C(=O)NCF)C1CC1 + c1ccccc1
Broken: C-C in NC(C(=O)NCc1ccccc1)C1CC1 394.4, F-H in F 570.3
Formed: C-F in NC(C(=O)NCF)C1CC1 455.8, C-H in c1ccccc1 471.0
ΔH = 964.7 - 926.8 = 37.9 kJ/mol